Computed conformers (gas phase, atoms numbered as in the SMILES, hydrogens last, from a machine-learned potential, ±0.004 eV)

O=C(c1cnc(/C=N/[C@H]2CC[C@H]3CCN[C@H]32)nc1)c1c[nH]cn1

conformer: shape, energy above the lowest (eV)
1: O1-C2-C3-C4 -20°; N5-C6-C7-N8 178°; C7-N8-C9-C10 116°; O1-C2-C19-C20 -5°, 0.000
2: O1-C2-C3-C4 -9°; N5-C6-C7-N8 0°; C7-N8-C9-C10 114°; O1-C2-C19-C20 -4°, 0.001
3: O1-C2-C3-C4 -18°; N5-C6-C7-N8 173°; C7-N8-C9-C10 112°; O1-C2-C19-C20 -5°, 0.023
4: O1-C2-C3-C4 -19°; N5-C6-C7-N8 175°; C7-N8-C9-C10 122°; O1-C2-C19-C20 -4°; hydrogen bond N15-H···N8 2.17 Å, 0.040

O=C(c1cnc(/C=N/[C@H]2CC[C@@H]3CCN[C@H]32)nc1)c1c[nH]cn1

1: O1-C2-C3-C4 -17°; N5-C6-C7-N8 -6°; C7-N8-C9-C10 119°; O1-C2-C19-C20 -6°, 0.000
2: O1-C2-C3-C4 19°; N5-C6-C7-N8 -4°; C7-N8-C9-C10 120°; O1-C2-C19-C20 6°, 0.001
3: O1-C2-C3-C4 156°; N5-C6-C7-N8 -6°; C7-N8-C9-C10 119°; O1-C2-C19-C20 -5°, 0.003
4: O1-C2-C3-C4 -9°; N5-C6-C7-N8 1°; C7-N8-C9-C10 123°; O1-C2-C19-C20 -5°, 0.003

O=C(c1cnc(/C=N/[C@H]2CC[C@@H]3CCN[C@@H]32)nc1)c1c[nH]cn1

1: O1-C2-C3-C4 18°; N5-C6-C7-N8 1°; C7-N8-C9-C10 123°; O1-C2-C19-C20 6°, 0.000
2: O1-C2-C3-C4 -18°; N5-C6-C7-N8 -5°; C7-N8-C9-C10 121°; O1-C2-C19-C20 -6°, 0.001
3: O1-C2-C3-C4 158°; N5-C6-C7-N8 175°; C7-N8-C9-C10 124°; O1-C2-C19-C20 -4°, 0.046
4: O1-C2-C3-C4 -156°; N5-C6-C7-N8 0°; C7-N8-C9-C10 125°; O1-C2-C19-C20 7°, 0.068
5: O1-C2-C3-C4 157°; N5-C6-C7-N8 -5°; C7-N8-C9-C10 123°; O1-C2-C19-C20 -6°, 0.076

O=C(c1cnc(/C=N\[C@H]2CC[C@H]3CCN[C@H]32)nc1)c1c[nH]cn1

1: O1-C2-C3-C4 1°; N5-C6-C7-N8 155°; C7-N8-C9-C10 98°; O1-C2-C19-C20 1°; hydrogen bond N15-H···N8 2.30 Å, 0.000
2: O1-C2-C3-C4 170°; N5-C6-C7-N8 168°; C7-N8-C9-C10 92°; O1-C2-C19-C20 -1°; hydrogen bond N15-H···N8 2.30 Å, 0.004
3: O1-C2-C3-C4 161°; N5-C6-C7-N8 -179°; C7-N8-C9-C10 82°; O1-C2-C19-C20 -5°, 0.048
4: O1-C2-C3-C4 -162°; N5-C6-C7-N8 156°; C7-N8-C9-C10 97°; O1-C2-C19-C20 6°; hydrogen bond N15-H···N8 2.15 Å, 0.076
5: O1-C2-C3-C4 16°; N5-C6-C7-N8 -18°; C7-N8-C9-C10 92°; O1-C2-C19-C20 5°; hydrogen bond N15-H···N8 2.15 Å, 0.076

O=C(c1cnc(F)cn1)S(=O)(=O)CO

1: O1-C2-C3-C4 -5°; O1-C2-S10-O11 -104°; C2-S10-C13-O14 76°; S10-C13-O14-H19 51°, 0.000
2: O1-C2-C3-C4 8°; O1-C2-S10-O11 12°; C2-S10-C13-O14 -56°; S10-C13-O14-H19 -59°, 0.045
3: O1-C2-C3-C4 12°; O1-C2-S10-O11 -121°; C2-S10-C13-O14 -59°; S10-C13-O14-H19 -57°, 0.045
4: O1-C2-C3-C4 -169°; O1-C2-S10-O11 103°; C2-S10-C13-O14 -75°; S10-C13-O14-H19 -54°, 0.056

O=C(c1cnc2[nH]nnc2c1)n1cccn1

1: O1-C2-C3-C4 -25°; O1-C2-N12-C13 -7°, 0.000
2: O1-C2-C3-C4 -147°; O1-C2-N12-C13 8°, 0.018
3: O1-C2-C3-C4 -35°; O1-C2-N12-C13 154°, 0.229
4: O1-C2-C3-C4 -139°; O1-C2-N12-C13 -154°, 0.244